# Reaction thermochemistry (computed, gas phase, 298.15 K, from a machine-learned potential, ±0.8 kcal/mol)

reaction: type | ΔH (kcal/mol) | ΔG (kcal/mol)
NNc1ccc2c(n1)CCCC2 + ClCl -> NNc1ccc2c(n1)CCCC2Cl + Cl: chlorination of a saturated carbon | -31.6 | -31.0